**Reaction thermochemistry (computed, isolated molecules, 298.15 K, machine-learned potential, ±0.7 kcal/mol)**

reaction: type; ΔH (kcal/mol); ΔG (kcal/mol)
COC(=O)C(C)(C)COC(C)=O + water, O ⇌ acetic acid, CC(=O)O + COC(=O)C(C)(C)CO: hydrolysis of the C(=O)-O bond; 2.4; 0.6
COC(=O)C(C)(C)COC(C)=O + methane, C ⇌ ethane, CC + COC(=O)C(C)(C)COC=O: exchange of groups with methane; 10.5; 9.4
COC(=O)C(C)(C)COC(C)=O + chlorine, ClCl ⇌ COC(=O)C(C)(C)C(Cl)OC(C)=O + hydrogen chloride, Cl: chlorination of a saturated carbon; -29.3; -29.2
COC(=O)C(C)(C)COC(C)=O + chlorine, ClCl ⇌ COC(=O)C(C)(CCl)COC(C)=O + hydrogen chloride, Cl: chlorination of a saturated carbon; -27.5; -27.6
COC(=O)C(C)(C)COC(C)=O + water, O ⇌ CC(=O)OCC(C)(C)C(=O)O + methanol, CO: hydrolysis of the C(=O)-O bond; 5.8; 3.8
COC(=O)C(C)(C)COC(C)=O + methane, C ⇌ COC(=O)C(C)(C)C + methyl acetate, COC(C)=O: exchange of groups with methane; 5.5; 2.3
CN(C)c1ccc(C(=O)O)[nH]1 + nitric acid, O[N+](=O)[O-] ⇌ CN(C)c1[nH]c(C(=O)O)cc1[N+](=O)[O-] + water, O: nitration of the aromatic ring with nitric acid; -27.8; -26.1
CN(C)c1ccc(C(=O)O)[nH]1 ⇌ CN(C)c1ccc[nH]1 + carbon dioxide, O=C=O: loss of carbon dioxide; 1.4; -9.3
CN(C)c1ccc(C(=O)O)[nH]1 + methanol, CO ⇌ COC(=O)c1ccc(N(C)C)[nH]1 + water, O: esterification with methanol; -4.5; -3.3
CN(C)c1ccc(C(=O)O)[nH]1 + chlorine, ClCl ⇌ CN(C)c1cc(Cl)c(C(=O)O)[nH]1 + hydrogen chloride, Cl: chlorination of the aromatic ring; -26.0; -25.5
CN(C)c1ccc(C(=O)O)[nH]1 + methylamine, CN ⇌ CNC(=O)c1ccc(N(C)C)[nH]1 + water, O: condensation of the acid with methylamine; -6.1; -5.9
CN(C)c1ccc(C(=O)O)[nH]1 + methane, C ⇌ Cc1ccc(N(C)C)[nH]1 + formic acid, O=CO: exchange of groups with methane; 14.7; 12.3
CN(C)c1ccc(C(=O)O)[nH]1 + chlorine, ClCl ⇌ CN(CCl)c1ccc(C(=O)O)[nH]1 + hydrogen chloride, Cl: chlorination of a saturated carbon; -32.3; -31.7
CN(C)c1ccc(C(=O)O)[nH]1 + chlorine, ClCl ⇌ CN(C)c1[nH]c(C(=O)O)cc1Cl + hydrogen chloride, Cl: chlorination of the aromatic ring; -25.5; -25.0
CC(=O)CC1=CC(c2ccncc2)C1 + hydrogen chloride, Cl ⇌ CC(=O)CC1CC(c2ccncc2)C1Cl: addition of hydrogen chloride to the C=C bond; -19.2; -8.3
CC(=O)CC1=CC(c2ccncc2)C1 + chlorine, ClCl ⇌ CC(=O)CC1=CC(c2ccnc(Cl)c2)C1 + hydrogen chloride, Cl: chlorination of the aromatic ring; -31.4; -30.6
CC(=O)CC1=CC(c2ccncc2)C1 + hydrogen, [H][H] ⇌ CC(=O)CC1CC(c2ccncc2)C1: hydrogenation of the C=C bond; -30.7; -21.9
CC(=O)CC1=CC(c2ccncc2)C1 + hydrogen bromide, Br ⇌ CC(=O)CC1(Br)CC(c2ccncc2)C1: addition of hydrogen bromide to the C=C bond; -19.4; -7.8
CC(=O)CC1=CC(c2ccncc2)C1 + water, O ⇌ CC(O)(O)CC1=CC(c2ccncc2)C1: hydration of the carbonyl group; -6.6; 6.1
CC(=O)CC1=CC(c2ccncc2)C1 + chlorine, ClCl ⇌ CC(=O)CC1=CC(c2ccncc2)C1Cl + hydrogen chloride, Cl: chlorination of a saturated carbon; -31.8; -31.4
CC(=O)CC1=CC(c2ccncc2)C1 + water, O ⇌ CC(=O)CC1CC(c2ccncc2)C1O: addition of water to the C=C bond; -17.2; -5.2
CC(=O)CC1=CC(c2ccncc2)C1 + hydrogen, [H][H] ⇌ CC(O)CC1=CC(c2ccncc2)C1: hydrogenation of the C=O bond; -14.5; -5.3
C#CC=CC1CC1C#C + hydrogen, [H][H] ⇌ C#CCCC1CC1C#C: hydrogenation of the C=C bond; -26.1; -17.3
C#CC=CC1CC1C#C + 1,3-butadiene, C=CC=C ⇌ C#CC1CC=CCC1C1CC1C#C: Diels-Alder reaction with 1,3-butadiene; -37.2; -22.3
C#CC=CC1CC1C#C + hydrogen chloride, Cl ⇌ C#CCC(Cl)C1CC1C#C: addition of hydrogen chloride to the C=C bond; -11.7; -1.1
C#CC=CC1CC1C#C + hydrogen, [H][H] ⇌ C#CC1CC1C=CC=C: hydrogenation of the C#C bond to C=C; -41.8; -33.1
C#CC=CC1CC1C#C + bromine, BrBr ⇌ C#CC(Br)C(Br)C1CC1C#C: addition of bromine to the C=C bond; -21.8; -10.2
C#CC=CC1CC1C#C + water, O ⇌ C#CCC(O)C1CC1C#C: addition of water to the C=C bond; -8.6; 2.6
C#CC=CC1CC1C#C + chlorine, ClCl ⇌ C#CC=CC1C(Cl)C1C#C + hydrogen chloride, Cl: chlorination of a saturated carbon; -25.0; -25.0
C#CC=CC1CC1C#C + hydrogen bromide, Br ⇌ C#CCC(Br)C1CC1C#C: addition of hydrogen bromide to the C=C bond; -13.8; -3.1